# Conformers of Cc1ccc([C@@H]2C[C@H]2/C=C\O)cc1, calculated (gas phase, atoms numbered as in the SMILES, hydrogens last, from a machine-learned potential, ±0.4 kJ/mol)

conformer: shape, ΔE (kJ/mol)
1: C4-C5-C6-C7 31°; C7-C8-C9-C10 127°; C9-C10-O11-H25 0°, 0.0
2: C4-C5-C6-C7 34°; C7-C8-C9-C10 -52°; C9-C10-O11-H25 1°, 2.9
3: C4-C5-C6-C7 115°; C7-C8-C9-C10 123°; C9-C10-O11-H25 -2°, 6.1
4: C4-C5-C6-C7 113°; C7-C8-C9-C10 -150°; C9-C10-O11-H25 176°, 12.1
5: C4-C5-C6-C7 31°; C7-C8-C9-C10 -77°; C9-C10-O11-H25 179°, 17.0